**Bond lengths and angles (calculated, gas phase, atoms numbered as in the SMILES, hydrogens last)**

COc1cnc(B(O)OC#CCOC(F)(F)F)nc1C:

bond	length (Å)
C1-O2	1.420
O2-C3	1.350
C3:C4	1.386
C4:N5	1.338
N5:C6	1.336
C6-B7	1.570
B7-O8	1.342
B7-O9	1.382
O9-C10	1.304
C10#C11	1.201
C11-C12	1.451
C12-O13	1.445
O13-C14	1.336
C14-F15	1.320
C14-F16	1.340
C14-F17	1.340
C6:N18	1.345
N18:C19	1.326
C19-C20	1.493
C19:C3	1.407
C1-H21	1.091
C1-H22	1.090
C1-H23	1.084
C4-H24	1.081
O8-H25	0.965
C12-H26	1.089
C12-H27	1.089
C20-H28	1.085
C20-H29	1.090
C20-H30	1.089

angle	value (degrees)
C1-O2-C3	116.7
O2-C3-C4	125.6
O2-C3-C19	116.6
C4-C3-C19	117.8
C3-C4-N5	121.2
C4-N5-C6	117.4
N5-C6-B7	114.0
N5-C6-N18	125.1
B7-C6-N18	120.9
C6-B7-O8	120.4
C6-B7-O9	118.9
O8-B7-O9	120.7
B7-O9-C10	121.0
O9-C10-C11	176.4

C(=C\C1CCC1)/OCC1CCC1:

bond	length (Å)
C1=C2	1.337
C2-C3	1.487
C3-C4	1.550
C4-C5	1.543
C5-C6	1.543
C1-O7	1.354
O7-C8	1.419
C8-C9	1.506
C9-C10	1.545
C10-C11	1.545
C11-C12	1.545
C6-C3	1.550
C12-C9	1.545
C1-H13	1.082
C2-H14	1.083
C3-H15	1.092
C4-H16	1.091
C4-H17	1.088
C5-H18	1.087
C5-H19	1.089
C6-H20	1.091
C6-H21	1.088
C8-H22	1.095
C8-H23	1.095
C9-H24	1.092
C10-H25	1.088
C10-H26	1.088
C11-H27	1.087
C11-H28	1.089
C12-H29	1.088
C12-H30	1.088

angle	value (degrees)
C2-C1-O7	128.2
C1-C2-C3	122.1
C2-C3-C4	119.0
C2-C3-C6	119.3
C4-C3-C6	87.4
C3-C4-C5	88.4
C4-C5-C6	87.9
C5-C6-C3	88.4
C1-O7-C8	116.1
O7-C8-C9	108.7
C8-C9-C10	119.3
C8-C9-C12	119.4
C10-C9-C12	88.3
C9-C10-C11	88.1

C[C@@H]1CO[C@@H](CN)C1:

bond	length (Å)
C1-C2	1.517
C2-C3	1.520
C3-O4	1.418
O4-C5	1.435
C5-C6	1.514
C6-N7	1.459
C5-C8	1.538
C8-C2	1.530
C1-H9	1.091
C1-H10	1.089
C1-H11	1.090
C2-H12	1.091
C3-H13	1.099
C3-H14	1.089
C5-H15	1.094
C6-H16	1.096
C6-H17	1.091
N7-H18	1.010
N7-H19	1.012
C8-H20	1.091
C8-H21	1.088

angle	value (degrees)
C1-C2-C3	114.2
C1-C2-C8	114.6
C3-C2-C8	100.8
C2-C3-O4	105.0
C3-O4-C5	107.9
O4-C5-C6	107.5
O4-C5-C8	106.4
C6-C5-C8	114.7
C5-C6-N7	109.9
C5-C8-C2	104.4

Cl[C@@H](CCOc1ccccc1)[C@H]1CO1:

bond	length (Å)
Cl1-C2	1.798
C2-C3	1.516
C3-C4	1.511
C4-O5	1.418
O5-C6	1.362
C6:C7	1.396
C7:C8	1.384
C8:C9	1.394
C9:C10	1.386
C10:C11	1.395
C2-C12	1.499
C12-C13	1.457
C13-O14	1.435
C11:C6	1.391
O14-C12	1.426
C2-H15	1.087
C3-H16	1.092
C3-H17	1.091
C4-H18	1.093
C4-H19	1.092
C7-H20	1.080
C8-H21	1.081
C9-H22	1.080
C10-H23	1.081
C11-H24	1.079
C12-H25	1.085
C13-H26	1.081
C13-H27	1.082

angle	value (degrees)
Cl1-C2-C3	110.5
Cl1-C2-C12	107.5
C3-C2-C12	111.9
C2-C3-C4	113.5
C3-C4-O5	107.0
C4-O5-C6	117.4
O5-C6-C7	115.6
O5-C6-C11	124.3
C7-C6-C11	120.1
C6-C7-C8	119.9
C7-C8-C9	120.5
C8-C9-C10	119.2
C9-C10-C11	121.0
C10-C11-C6	119.3

O=C(CCn1cnnn1)[C@@H]1C[C@@H]2CSCS[C@@H]2S1:

bond	length (Å)
O1=C2	1.212
C2-C3	1.519
C3-C4	1.520
C4-N5	1.451
N5:C6	1.340
C6:N7	1.314
N7:N8	1.360
N8:N9	1.290
C2-C10	1.512
C10-C11	1.534
C11-C12	1.534
C12-C13	1.524
C13-S14	1.803
S14-C15	1.797
C15-S16	1.803
S16-C17	1.795
C17-S18	1.829
N9:N5	1.345
S18-C10	1.844
C17-C12	1.531
C3-H19	1.090
C3-H20	1.093
C4-H21	1.086
C4-H22	1.086
C6-H23	1.075
C10-H24	1.091
C11-H25	1.090
C11-H26	1.090
C12-H27	1.092
C13-H28	1.088
C13-H29	1.089
C15-H30	1.089
C15-H31	1.088
C17-H32	1.091

angle	value (degrees)
O1-C2-C3	120.6
O1-C2-C10	123.0
C3-C2-C10	116.4
C2-C3-C4	111.2
C3-C4-N5	110.4
C4-N5-C6	130.7
C4-N5-N9	120.9
C6-N5-N9	108.0
N5-C6-N7	109.0
C6-N7-N8	105.4
N7-N8-N9	110.9
N8-N9-N5	106.6
C2-C10-C11	115.0
C2-C10-S18	105.6